**Reaction energies (calculated, isolated molecules, 298.15 K, machine-learned potential, ±0.6 kcal/mol)**

| reaction | type | ΔH (kcal/mol) |
| --- | --- | --- |
| CC#Cc1ccncn1 + C -> C#Cc1ccncn1 + CC | exchange of groups with methane | 8.3 |
| CC#Cc1ccncn1 + [H][H] -> CC=Cc1ccncn1 | hydrogenation of the C#C bond to C=C | -42.9 |
| CC#Cc1ccncn1 + O[N+](=O)[O-] -> CC#Cc1ncncc1[N+](=O)[O-] + O | nitration of the aromatic ring with nitric acid | -23.0 |
| CC#Cc1ccncn1 + ClCl -> ClCC#Cc1ccncn1 + Cl | chlorination of a saturated carbon | -23.3 |
| CSC1(C)CCC1 + [H][H] -> CCC(C)(C)SC | opening of the four-membered ring with hydrogen | -34.0 |
| CSC1(C)CCC1 + [H][H] -> CCCC(C)SC | opening of the four-membered ring with hydrogen | -31.7 |
| CSC1(C)CCC1 + OO -> CS(=O)C1(C)CCC1 + O | oxidation of the sulfur atom with hydrogen peroxide | -53.8 |
| CSC1(C)CCC1 + ClCl -> CSC1(CCl)CCC1 + Cl | chlorination of a saturated carbon | -28.9 |
| CN(C)C=CC=CN + C -> C=CN + CC=CN(C)C | exchange of groups with methane | 8.5 |
| CN(C)C=CC=CN + Cl -> CN(C)CC(Cl)C=CN | addition of hydrogen chloride to the C=C bond | -6.2 |
| CN(C)C=CC=CN + C=CC=C -> CN(C)C1CC=CCC1C=CN | Diels-Alder reaction with 1,3-butadiene | -29.4 |
| CN(C)C=CC=CN + [H][H] -> CN(C)CCC=CN | hydrogenation of the C=C bond | -20.8 |
| C#CCCCCC(=C)C + Cl -> C#CCCCCC(C)CCl | addition of hydrogen chloride to the C=C bond | -12.4 |
| C#CCCCCC(=C)C + Br -> C#CCCCCC(C)CBr | addition of hydrogen bromide to the C=C bond | -14.5 |
| C#CCCCCC(=C)C + ClCl -> C#CCCCCC(=C)CCl + Cl | chlorination of a saturated carbon | -28.0 |
| C#CCCCCC(=C)C + BrBr -> C#CCCCCC(C)(Br)CBr | addition of bromine to the C=C bond | -29.3 |
| NCC#CCC=O + CN -> CN=CCC#CCN + O | imine formation with methylamine | -5.4 |
| NCC#CCC=O + ClCl -> NC(Cl)C#CCC=O + Cl | chlorination of a saturated carbon | -31.1 |
| NCC#CCC=O + C -> C=O + CCC#CCN | exchange of groups with methane | 9.1 |
| NCC#CCC=O + [H][H] -> NCC#CCCO | hydrogenation of the C=O bond | -19.2 |
| COC(=O)CC(=O)Cl + ClCl -> COC(=O)C(Cl)C(=O)Cl + Cl | chlorination of a saturated carbon | -21.4 |
| COC(=O)CC(=O)Cl + O -> COC(=O)CC(=O)O + Cl | hydrolysis of the acyl chloride | -10.7 |
| COC(=O)CC(=O)Cl + C -> CC(=O)Cl + COC(C)=O | exchange of groups with methane | -2.0 |
| COC(=O)CC(=O)Cl + ClCl -> O=C(Cl)CC(=O)OCCl + Cl | chlorination of a saturated carbon | -27.5 |